**Reaction energies, computed (isolated molecules, 298.15 K, ±3 kJ/mol)**

reaction,ΔH (kJ/mol),Gibbs energy of reaction (kJ/mol)
C=C(NO)C1CSCO1 + [H][H] = CC(NO)C1CSCO1,-118.7,-81.7
C=C(NO)C1CSCO1 + ClCl = C=C(NO)C1OCSC1Cl + Cl,-116.6,-113.1
C=C(OC)C1(F)CCO1 + O = COC(CO)C1(F)CCO1,-29.0,17.9
C=C(OC)C1(F)CCO1 + [H][H] = COC(C)C1(F)CCO1,-120.6,-84.8
C=C(S)c1cc(S)co1 + C=CC=C = Sc1coc(C2(S)CC=CCC2)c1,-156.8,-93.4
C=C(SCN)C1CC1 + C = C=CSCN + CC1CC1,27.2,15.7
C=C(SCN)C1CC1 + Br = NCSC(CBr)C1CC1,-57.3,-13.4
C=CC(C)c1cccs1 + O[N+](=O)[O-] = C=CC(C)c1ccc([N+](=O)[O-])s1 + O,-114.3,-108.6
C=CC(C)c1cccs1 + ClCl = C=CC(C)c1ccc(Cl)s1 + Cl,-107.0,-105.5
C=CC(O)c1nncs1 + Br = CC(Br)C(O)c1nncs1,-87.7,-40.7
C=CC(O)c1nncs1 + O = CC(O)C(O)c1nncs1,-68.9,-18.9
C=CC(O)c1nnns1 + [H][H] = CCC(O)c1nnns1,-134.3,-98.7
C=CC(O)c1nnns1 + C = C=C + CC(O)c1nnns1,13.8,9.7
C=CC1(C(N)=O)CCC1 + Br = NC(=O)C1(CCBr)CCC1,-71.4,-23.7
C=CC1(C(N)=O)CCC1 + BrBr = NC(=O)C1(C(Br)CBr)CCC1,-119.6,-69.9